**Cube of single atoms of H and Li, H11Li7, computed**

Start (Å):
Li 1.75 0.07 -0.10
Li 3.42 -0.01 0.05
H 3.46 1.45 0.07
Li 3.56 3.11 0.01
H 2.07 3.56 -0.03
H 0.45 3.52 0.08
Li -0.00 2.36 -0.01
H 0.05 -0.06 2.62
Li 2.40 0.09 3.47
H 3.52 0.53 3.41
H 3.44 2.27 3.50
Li 3.05 3.48 3.43
H 1.45 3.39 3.57
H 0.14 3.31 3.56
H -0.08 1.64 3.46
Li 3.44 0.07 1.72
H 3.44 3.48 1.77
H 0.01 3.45 1.79

Relaxed: H5Li7 and 3 H2 (hydrogen)
Energy released: 20.8 eV, ±2%

Heated to 2200 K, 1.5 ps at each temperature: H3Li5, H2Li, 3 H2 (hydrogen) and Li

---

**Stick-man of single atoms of N, N18**

Start (Å):
N 0.77 1.30 0.03
N -0.79 1.36 -0.02
N -1.55 0.00 0.07
N -0.77 -1.34 -0.02
N 0.79 -1.28 0.03
N 0.06 -3.23 -0.10
N -0.07 -4.73 -0.07
N -0.01 -6.32 0.09
N -3.72 -1.45 0.04
N -2.33 -2.15 0.15
N 2.13 -3.01 -0.02
N 3.61 -2.78 0.09
N -2.52 -10.53 0.05
N -1.95 -9.30 -0.02
N -1.06 -8.09 -0.03
N 1.22 -8.16 -0.09
N 1.81 -9.29 -0.05
N 2.60 -10.55 -0.01

Relaxed: N6, 2 N3 and 3 N2
Energy released: 36.5 eV, ±2%

Heated to 2200 K, 1.5 ps at each temperature: 9 N2 (nitrogen)

---

**Table of single atoms of C and O, C11O11**

Start (Å):
O -3.04 -2.06 -0.12
C -1.48 -2.08 -0.01
O -0.21 -1.99 0.04
C 1.29 -2.03 0.01
O 2.68 -2.01 -0.09
C 2.96 -0.87 0.01
O 3.04 0.45 -0.00
C 2.95 2.04 0.03
O 1.64 1.97 0.05
C 0.24 1.95 0.02
O -1.25 1.86 0.06
C -2.76 2.04 -0.06
O -3.03 0.76 -0.02
C -3.03 -0.63 -0.01
O -3.02 -2.00 -1.42
C -3.11 -2.04 -3.04
O -3.11 2.04 -1.50
C -3.15 1.93 -3.08
O 2.96 -2.08 -1.57
C 3.07 -2.06 -2.99
O 3.01 2.07 -1.47
C 3.08 2.04 -2.99

Relaxed: 3 CO2, C2O, 4 CO (carbon monoxide) and 2 C
Energy released: 5075 kJ/mol, ±2%

Relaxed positions (Å):
O (-5.88, -1.99, 0.41); C (-2.44, -1.85, -0.03); O (-1.32, -1.98, -0.09); C (1.40, -1.72, 0.30); O (3.85, -1.37, 0.72); C (4.58, -0.57, 0.32); O (5.33, 0.22, -0.08); C (5.05, 3.38, -0.22); O (2.39, 1.42, 0.05); C (1.23, 1.39, 0.12); O (0.07, 1.37, 0.19); C (-2.61, 1.32, 0.65); O (-5.07, 0.18, 0.41); C (-5.46, -0.91, 0.41); O (-5.43, -1.66, -2.71); C (-5.73, -2.58, -3.28); O (-3.66, 1.26, -2.90); C (-2.89, 0.49, -2.63); O (3.80, -1.15, -2.53); C (3.47, -1.10, -3.61); O (4.70, 2.84, -1.29); C (4.34, 2.27, -2.35)

Heated to 2200 K, 1.5 ps at each temperature: 3 CO2 (carbon dioxide), C3 and 5 CO

---

**Wheel of single atoms of Mg and O, Mg13O14**

Start (Å):
O (6.47, 0.05, -0.02); Mg (6.01, 2.22, -0.02); O (4.88, 4.03, -0.05); Mg (3.26, 5.71, -0.02); O (1.07, 6.21, 0.07); Mg (-1.13, 6.32, 0.04); O (-3.18, 5.67, 0.05); Mg (-4.87, 3.99, -0.11); O (-5.86, 2.15, 0.05); Mg (-6.48, -0.06, 0.11); O (-5.97, -2.18, 0.05); Mg (-4.77, -4.03, 0.11); O (-3.33, -5.64, 0.02); Mg (-1.15, -6.28, -0.04); O (0.99, -6.26, 0.06); Mg (3.34, -5.69, 0.04); O (4.81, -4.03, -0.05); Mg (5.86, -2.14, 0.13); O (-4.40, -0.01, 0.08); Mg (-2.17, -0.06, -0.08); O (-0.09, -0.07, 0.03); Mg (2.22, -0.05, 0.02); O (4.32, 0.09, 0.03); Mg (-0.06, -4.34, -0.05); O (-0.03, -2.29, 0.00); Mg (0.07, 2.17, 0.05); O (-0.04, 4.39, 0.04)

Relaxed: Mg13O14
Energy released: 3735 kJ/mol, ±2%